Calculated reaction thermochemistry (isolated molecules, 298.15 K, ±0.6 kcal/mol)

reaction	reaction enthalpy (kcal/mol)
NC(O)C(=O)OCO + water, O = NC(O)C(=O)O + OCO	2.2
NC(O)C(=O)OCO + chlorine, ClCl = NC(O)(Cl)C(=O)OCO + hydrogen chloride, Cl	-33.4
NC(O)C(=O)OCO + methane, C = CC(N)O + O=COCO	6.5
NC(O)C(=O)OCO = NC(O)C(=O)OC=O + hydrogen, [H][H]	15.8